## Proton affinities (calculated, isolated molecules, 298.15 K, machine-learned potential, ±1.9 kJ/mol)

### C1NC2OCOC2O1

ion formed: atom | proton affinity (kJ/mol)
C1[NH2+]C2OCOC2O1: N | 884
C1OC2NC[OH+]C2O1: O | 798
C1NC2OC[OH+]C2O1: O | 798

### C1NC2SCCC2O1

C1[NH2+]C2SCCC2O1: N | 917
C1NC2[SH+]CCC2O1: S | 831

### C1NC2SCCC2S1

C1[NH2+]C2SCCC2S1: N | 915
C1CC2[SH+]CNC2S1: S | 850
C1NC2[SH+]CCC2S1: S | 819